Computed bond lengths and angles (isolated molecules, atoms numbered as in the SMILES, hydrogens last):

CS[C@H]1C=C1CF

{"bond": "C1-S2", "length_angstrom": 1.803}
{"bond": "S2-C3", "length_angstrom": 1.795}
{"bond": "C3-C4", "length_angstrom": 1.493}
{"bond": "C4=C5", "length_angstrom": 1.295}
{"bond": "C5-C6", "length_angstrom": 1.466}
{"bond": "C6-F7", "length_angstrom": 1.380}
{"bond": "C5-C3", "length_angstrom": 1.499}

{"angle": "C1-S2-C3", "value_degrees": 98.6}
{"angle": "S2-C3-C4", "value_degrees": 119.7}
{"angle": "S2-C3-C5", "value_degrees": 120.9}
{"angle": "C4-C3-C5", "value_degrees": 51.3}
{"angle": "C3-C4-C5", "value_degrees": 64.6}
{"angle": "C4-C5-C6", "value_degrees": 152.6}
{"angle": "C4-C5-C3", "value_degrees": 64.1}
{"angle": "C6-C5-C3", "value_degrees": 143.0}
{"angle": "C5-C6-F7", "value_degrees": 111.2}

CS[C@H]1C=C1N(C)C

{"bond": "C1-S2", "length_angstrom": 1.797}
{"bond": "S2-C3", "length_angstrom": 1.820}
{"bond": "C3-C4", "length_angstrom": 1.497}
{"bond": "C4=C5", "length_angstrom": 1.311}
{"bond": "C5-N6", "length_angstrom": 1.349}
{"bond": "N6-C7", "length_angstrom": 1.450}
{"bond": "N6-C8", "length_angstrom": 1.448}
{"bond": "C5-C3", "length_angstrom": 1.472}

{"angle": "C1-S2-C3", "value_degrees": 100.0}
{"angle": "S2-C3-C4", "value_degrees": 124.0}
{"angle": "S2-C3-C5", "value_degrees": 122.3}
{"angle": "C4-C3-C5", "value_degrees": 52.4}
{"angle": "C3-C4-C5", "value_degrees": 62.8}
{"angle": "C4-C5-N6", "value_degrees": 152.0}
{"angle": "C4-C5-C3", "value_degrees": 64.8}
{"angle": "N6-C5-C3", "value_degrees": 143.1}
{"angle": "C5-N6-C7", "value_degrees": 117.5}
{"angle": "C5-N6-C8", "value_degrees": 116.8}
{"angle": "C7-N6-C8", "value_degrees": 115.9}

CS[C@H]1C=C1NC(C)=O

{"bond": "C1-S2", "length_angstrom": 1.803}
{"bond": "S2-C3", "length_angstrom": 1.800}
{"bond": "C3-C4", "length_angstrom": 1.501}
{"bond": "C4=C5", "length_angstrom": 1.300}
{"bond": "C5-N6", "length_angstrom": 1.358}
{"bond": "N6-C7", "length_angstrom": 1.389}
{"bond": "C7-C8", "length_angstrom": 1.501}
{"bond": "C7=O9", "length_angstrom": 1.209}
{"bond": "C5-C3", "length_angstrom": 1.481}

{"angle": "C1-S2-C3", "value_degrees": 98.8}
{"angle": "S2-C3-C4", "value_degrees": 119.8}
{"angle": "S2-C3-C5", "value_degrees": 120.8}
{"angle": "C4-C3-C5", "value_degrees": 51.7}
{"angle": "C3-C4-C5", "value_degrees": 63.4}
{"angle": "C4-C5-N6", "value_degrees": 152.8}
{"angle": "C4-C5-C3", "value_degrees": 64.9}
{"angle": "N6-C5-C3", "value_degrees": 142.2}
{"angle": "C5-N6-C7", "value_degrees": 126.0}
{"angle": "N6-C7-C8", "value_degrees": 115.6}
{"angle": "N6-C7-O9", "value_degrees": 119.8}
{"angle": "C8-C7-O9", "value_degrees": 124.6}